**Tautomers, calculated (isolated molecules, 298.15 K, from a machine-learned potential, ±1.5 kJ/mol)**

tautomer A: tautomer B | ΔH (A to B) (kJ/mol) | ΔG (A to B) (kJ/mol)
OC=C1COO1: O=CC1COO1 | -30.6 | -30.7
C=C(O)C1COOC1: CC(=O)C1COOC1 | -45.1 | -47.9
CC(O)=C1COOC1: CC(=O)C1COOC1 | -44.9 | -45.3
N=C(O)C1COOC1: NC(=O)C1COOC1 | -53.5 | -54.2
NC(O)=C1COOC1: NC(=O)C1COOC1 | -106.3 | -102.6